## Electron affinities of radicals (computed, isolated molecules, 298.15 K, ±0.02 eV)

| radical | anion | electron affinity (eV) |
| --- | --- | --- |
| [O]C(=COc1ccccc1)CC(F)F | [O-]C(=COc1ccccc1)CC(F)F | 2.237 |
| [CH2]C(=O)CC=CCF | [CH2-]C(=O)CC=CCF | 2.103 |
| CC(=O)[CH]C=CCF | CC(=O)[CH-]C=CCF | 2.122 |
| [CH2]C(=O)CON=O | [CH2-]C(=O)CON=O | 2.300 |